**Bonds broken and formed (computed, isolated molecules, 298.15 K, bond dissociation enthalpies in kJ/mol, ±2 kJ/mol)**

C#CCC(=O)C(=O)O + F -> O=C(O)C(=O)F + C#CC
Broken: C-C in C#CCC(=O)C(=O)O 310.7, F-H in F 570.3
Formed: C-F in O=C(O)C(=O)F 488.3, C-H in C#CC 382.9
ΔH = 881.0 - 871.2 = 9.8 kJ/mol

CP(C)CC(=O)C(=O)O + N -> NCC(=O)C(=O)O + CPC
Broken: C-P in CP(C)CC(=O)C(=O)O 284.7, N-H in N 448.6
Formed: C-N in NCC(=O)C(=O)O 327.9, P-H in CPC 335.3
ΔH = 733.3 - 663.2 = 70.1 kJ/mol

N#CCC(=O)C(=O)O + N -> NCC(=O)C(=O)O + C#N
Broken: C-C in N#CCC(=O)C(=O)O 452.5, N-H in N 448.6
Formed: C-N in NCC(=O)C(=O)O 327.9, C-H in C#N 528.3
ΔH = 901.1 - 856.2 = 44.9 kJ/mol